**Computed conformers (isolated molecules, atoms numbered as in the SMILES, hydrogens last, ±0.1 kcal/mol)**

CSc1c(Br)ncn1[C@@H](C#N)[C@H](O)C[C@@H](C)CP(C)C

conformer,shape,ΔE (kcal/mol)
1,C1-S2-C3-C4 80°; C7-N8-C9-C10 -56°; N8-C9-C12-O13 176°; C9-C12-O13-H27 71°; C9-C12-C14-C15 176°,0.00
2,C1-S2-C3-C4 89°; C7-N8-C9-C10 -88°; N8-C9-C12-O13 -68°; C9-C12-O13-H27 -78°; C9-C12-C14-C15 -56°,0.80
3,C1-S2-C3-C4 -83°; C7-N8-C9-C10 126°; N8-C9-C12-O13 175°; C9-C12-O13-H27 162°; C9-C12-C14-C15 -78°,1.11
4,C1-S2-C3-C4 69°; C7-N8-C9-C10 122°; N8-C9-C12-O13 177°; C9-C12-O13-H27 -80°; C9-C12-C14-C15 179°,2.58
5,C1-S2-C3-C4 83°; C7-N8-C9-C10 -36°; N8-C9-C12-O13 -57°; C9-C12-O13-H27 179°; C9-C12-C14-C15 -151°,2.77

CSc1c(C#CCOC(F)(F)F)cnn1C(N)=O

conformer,shape,ΔE (kcal/mol)
1,C1-S2-C3-C4 117°; C6-C7-O8-C9 -176°; C7-O8-C9-F10 -59°; N14-N15-C16-N17 7°; N15-C16-N17-H25 -174°,0.00
2,C1-S2-C3-C4 -117°; C6-C7-O8-C9 -175°; C7-O8-C9-F10 -59°; N14-N15-C16-N17 -9°; N15-C16-N17-H25 7°,0.14
3,C1-S2-C3-C4 116°; C6-C7-O8-C9 -90°; C7-O8-C9-F10 177°; N14-N15-C16-N17 9°; N15-C16-N17-H25 -173°,0.15
4,C1-S2-C3-C4 -117°; C6-C7-O8-C9 -179°; C7-O8-C9-F10 61°; N14-N15-C16-N17 -8°; N15-C16-N17-H25 7°,0.22
5,C1-S2-C3-C4 -116°; C6-C7-O8-C9 -91°; C7-O8-C9-F10 56°; N14-N15-C16-N17 -8°; N15-C16-N17-H25 174°,0.41

CSc1c(C#Cc2ccccc2)cccc1S(=O)(=O)c1cn[nH]n1

conformer,shape,ΔE (kcal/mol)
1,C1-S2-C3-C4 -84°; C15-C16-S17-O18 -5°; C16-S17-C20-C21 -126°,0.00
2,C1-S2-C3-C4 69°; C15-C16-S17-O18 126°; C16-S17-C20-C21 -122°,0.21
3,C1-S2-C3-C4 69°; C15-C16-S17-O18 127°; C16-S17-C20-C21 -123°,1.18